Computed isomers (gas phase, 298.15 K):

**C8H11NO4 (±1 kJ/mol)**

| isomer | enthalpy above the lowest of these (kJ/mol) |
| --- | --- |
| CC(=O)CC(=O)/C=C/[C@@H](O)C(N)=O | 0.1 |
| CC(=O)CC(=O)/C=C\[C@@H](O)C(N)=O | 0.0 |

**C7H12O2 (±0.8 kJ/mol)**

| isomer | enthalpy above the lowest of these (kJ/mol) |
| --- | --- |
| O=C[C@@H]1CC[C@@H](CO)C1 | 7.5 |
| O=C[C@@H]1CC[C@H](CO)C1 | 0.0 |

**C13H12O3 (±3 kJ/mol)**

| isomer | enthalpy above the lowest of these (kJ/mol) |
| --- | --- |
| CC(C)c1ccc(C#CC=O)c(C(=O)O)c1 | 86.8 |
| CC(=O)Oc1cc2ccc(C3CC3)cc2o1 | 48.1 |
| COC(=O)c1ccc2cc(C3CC3)oc2c1 | 28.2 |
| CC(=O)Oc1cocc1Cc1ccccc1 | 12.2 |
| CC(=O)Oc1coc(Cc2ccccc2)c1 | 6.4 |
| CC(=O)Oc1ccc(Cc2ccccc2)o1 | 1.0 |
| COC(=O)c1cocc1Cc1ccccc1 | 0.0 |

**C4H6N2O4 (±0.8 kJ/mol)**

| isomer | enthalpy above the lowest of these (kJ/mol) |
| --- | --- |
| CC(=O)OC/N=C\[N+](=O)[O-] | 4.1 |
| CC(=O)OC/N=C/[N+](=O)[O-] | 0.0 |

**C7H9NO5 (±1 kJ/mol)**

| isomer | enthalpy above the lowest of these (kJ/mol) |
| --- | --- |
| O=C(O)[C@@H]1C[C@H]([N+](=O)[O-])CCC1=O | 5.2 |
| O=C(O)[C@@H]1C[C@@H]([N+](=O)[O-])CCC1=O | 0.0 |

**C14H23N6O2PS (±1.4 kJ/mol)**

| isomer | enthalpy above the lowest of these (kJ/mol) |
| --- | --- |
| C#C[C@@H]1N[C@H](S(=O)(=O)NCC)Cc2c1ncnc2[P@@](C)CCNN | 19.5 |
| C#C[C@@H]1N[C@@H](S(=O)(=O)NCC)Cc2c1ncnc2[P@@](C)CCNN | 11.7 |
| C#C[C@@H]1N[C@H](S(=O)(=O)NCC)Cc2c1ncnc2[P@](C)CCNN | 10.1 |
| C#C[C@@H]1N[C@@H](S(=O)(=O)NCC)Cc2c1ncnc2[P@](C)CCNN | 0.0 |

**C8H12BrF3O (±1 kJ/mol)**

| isomer | enthalpy above the lowest of these (kJ/mol) |
| --- | --- |
| CO[C@@H]1CCC[C@@](Br)(C(F)(F)F)C1 | 7.1 |
| CO[C@@H]1CCC[C@](Br)(C(F)(F)F)C1 | 0.0 |

**C7H10F3NO (±0.9 kJ/mol)**

| isomer | enthalpy above the lowest of these (kJ/mol) |
| --- | --- |
| C/N=C(\CCC(C)=O)C(F)(F)F | 0.6 |
| C/N=C(/CCC(C)=O)C(F)(F)F | 0.0 |